## Bonds broken and formed (calculated, gas phase, 298.15 K, bond dissociation enthalpies in kJ/mol, ±2 kJ/mol)

CN(C)CNCC(=O)O + chloromethane, CCl → CNCC(=O)O + CN(C)CCl: ΔH -6.0 kJ/mol
  broken: N-C in CN(C)CNCC(=O)O 329.3, C-Cl in chloromethane, CCl 349.7
  formed: N-C in CNCC(=O)O 342.4, C-Cl in CN(C)CCl 342.6

CN(C)CNCC1CC1 + water, O → CN(C)CO + aminomethylcyclopropane, NCC1CC1: ΔH 24.4 kJ/mol
  broken: C-N in CN(C)CNCC1CC1 322.4, O-H in water, O 496.4
  formed: C-O in CN(C)CO 377.3, N-H in aminomethylcyclopropane, NCC1CC1 417.1

CN(C)CNCC=O + ammonia, N → CN(C)N + CNCC=O: ΔH 116.4 kJ/mol
  broken: N-C in CN(C)CNCC=O 314.6, N-H in ammonia, N 448.6
  formed: N-N in CN(C)N 260.9, C-H in CNCC=O 385.9